Geometry (calculated, gas phase, Å, at the energy minimum):

**C(=C\c1conn1)/c1ccncn1, C8H6N4O**

Rotational constants (GHz): 3.586, 0.315, 0.289

19
C8H6N4O
C 2.209 0.343 1.128
C -3.653 -0.273 -0.853
H -0.876 -0.415 -1.389
C -0.186 0.150 0.503
N 3.893 -0.129 -0.492
H -0.443 0.447 1.512
C -1.153 -0.120 -0.385
H 1.937 0.637 2.132
C -2.563 -0.037 -0.079
H 4.338 0.434 1.438
H -3.772 -0.578 -1.876
C 3.535 0.231 0.741
N -4.307 0.326 1.166
N 1.582 -0.302 -1.073
H 3.157 -0.666 -2.335
C 1.236 0.061 0.173
O -4.757 -0.066 -0.142
N -3.059 0.331 1.162
C 2.883 -0.374 -1.330

**O=[N+]([O-])NC1CCCC1, C5H10N2O2**

Rotational constants (GHz): 3.319, 1.062, 1.053

19
C5H10N2O2
H -1.120 1.723 -0.635
H 0.415 -1.686 0.323
H 2.255 0.025 -0.576
H 1.496 0.003 1.710
O -1.144 -3.194 -0.278
H 1.505 1.590 -0.866
C 0.097 -0.003 -0.934
H -0.803 1.787 1.729
C 1.370 0.627 -0.376
C -0.459 0.871 1.255
N -0.970 -2.180 -0.937
O -1.652 -1.797 -1.870
N 0.144 -1.432 -0.617
H -0.814 0.047 1.872
H 1.554 1.733 1.497
C 1.084 0.825 1.124
C -1.003 0.740 -0.177
H -1.966 0.237 -0.234
H 0.011 0.085 -2.012

**C[C@]1(NOC#N)CS1, C4H6N2OS**

Rotational constants (GHz): 4.153, 0.998, 0.938

14
C4H6N2OS
C 0.462 -0.219 0.134
C 1.265 -1.088 1.018
H 1.837 -0.599 1.794
H 1.417 1.610 0.666
S 1.936 -0.953 -0.664
H -0.701 -1.766 -0.393
H -0.308 1.519 1.095
N -0.818 -0.774 -0.203
H 0.185 1.782 -0.584
H 0.865 -2.058 1.284
C -2.234 0.444 -1.470
N -3.180 1.116 -1.468
O -1.163 -0.282 -1.550
C 0.438 1.269 0.341

**C#Cc1nc(SC)cc(N(C)C)n1, C9H11N3S**

Rotational constants (GHz): 0.866, 0.544, 0.337

24
C9H11N3S
C 1.748 -1.273 -2.117
H 3.283 -1.771 2.075
C -2.736 0.516 -1.691
H 2.828 -2.231 -3.865
H -2.337 2.115 1.194
H -3.109 0.525 1.338
N -0.159 -0.211 -1.247
C -2.852 1.331 0.643
H -2.019 0.438 -2.499
C 2.322 -1.783 -3.046
N -2.045 0.864 -0.463
C 1.067 -0.657 -1.006
C 3.452 -0.738 2.361
C 1.092 -0.037 1.158
S 1.891 0.082 2.713
H -3.772 1.749 0.245
H 4.020 -0.692 3.288
C -0.803 0.372 -0.217
H 3.982 -0.222 1.568
N 1.749 -0.607 0.143
H -3.261 -0.439 -1.601
H -0.688 0.904 1.897
C -0.195 0.468 1.044
H -3.458 1.296 -1.916

**C#CC/C=C\C(=O)OCS, C7H8O2S**

Rotational constants (GHz): 3.852, 0.410, 0.393

18
C7H8O2S
H -3.153 1.026 -0.339
C 2.023 -2.523 0.764
H 2.945 -4.581 0.540
C 2.517 -3.615 0.639
H 2.505 -0.557 -0.921
C -2.639 1.892 -0.742
H -3.157 2.277 -1.614
H 0.389 -1.259 1.186
C 1.430 -1.192 0.886
H -2.282 2.432 1.508
C 1.570 -0.416 -0.393
S -2.615 3.214 0.476
C 0.678 0.420 -0.937
O -1.077 0.371 0.708
O -1.346 1.510 -1.211
C -0.643 0.732 -0.361
H 1.948 -0.647 1.681
H 0.906 0.916 -1.869

**CC(C)(C)/C=C/c1cccc([N+](=O)[O-])c1, C12H15NO2**

Rotational constants (GHz): 1.161, 0.271, 0.231

30
C12H15NO2
N -3.946 1.113 -1.861
H 2.441 0.119 2.226
O -4.269 0.071 -1.310
H 1.026 2.785 -1.211
C 2.679 -0.771 1.643
H 2.316 -2.546 -0.420
C -2.561 1.576 -1.692
H -0.534 4.100 -2.592
C -2.175 2.756 -2.313
C -0.869 3.184 -2.128
C -1.706 0.821 -0.911
C 0.588 0.494 0.065
H 3.353 -1.390 2.235
O -4.692 1.798 -2.545
H -2.082 -0.076 -0.445
H 3.211 -0.462 0.743
C 0.009 2.441 -1.347
C 0.443 -0.769 0.480
H -0.179 -2.565 2.377
H 1.497 1.032 0.305
H 0.927 -3.403 0.254
C 0.722 -1.991 2.594
C -0.387 1.247 -0.736
C 1.810 -2.815 0.507
H 2.478 -3.444 1.095
H 0.438 -1.122 3.187
H 1.385 -2.616 3.194
H -2.885 3.308 -2.908
H -0.459 -1.313 0.213
C 1.423 -1.563 1.301